Conformers, calculated (isolated molecules, atoms numbered as in the SMILES, hydrogens last, from a machine-learned potential, ±0.4 kJ/mol)

CS(=O)(=O)[C@@]1(O)OCN[C@H]1C(F)F:

conformer: shape | energy above the lowest (kJ/mol)
- 1: C1-S2-C5-O6 -70°; S2-C5-O6-H17 -57°; N9-C10-C11-F12 -61° | 0.00
- 2: C1-S2-C5-O6 -149°; S2-C5-O6-H17 42°; N9-C10-C11-F12 58°; hydrogen bond O6-H···O4 2.09 Å | 1.85
- 3: C1-S2-C5-O6 47°; S2-C5-O6-H17 67°; N9-C10-C11-F12 -180° | 8.14
- 4: C1-S2-C5-O6 -65°; S2-C5-O6-H17 -57°; N9-C10-C11-F12 56° | 11.46
- 5: C1-S2-C5-O6 -154°; S2-C5-O6-H17 38°; N9-C10-C11-F12 -61°; hydrogen bond O6-H···O4 2.10 Å | 12.93

CS(=O)(=O)[C@@]1(Oc2cccc(/N=N/[C@@H]3CCCSC3)c2)CN1:

- 1: C1-S2-C5-O6 72°; S2-C5-O6-C7 97°; C5-O6-C7-C8 -21°; C10-C11-N12-N13 8°; N12-N13-C14-C15 -113°; N13 on C14 equatorial | 0.00
- 2: C1-S2-C5-O6 75°; S2-C5-O6-C7 89°; C5-O6-C7-C8 173°; C10-C11-N12-N13 14°; N12-N13-C14-C15 -106°; N13 on C14 equatorial | 0.13
- 3: C1-S2-C5-O6 75°; S2-C5-O6-C7 93°; C5-O6-C7-C8 166°; C10-C11-N12-N13 -16°; N12-N13-C14-C15 110°; N13 on C14 equatorial | 4.41
- 4: C1-S2-C5-O6 51°; S2-C5-O6-C7 100°; C5-O6-C7-C8 158°; C10-C11-N12-N13 -170°; N12-N13-C14-C15 -115° | 11.25
- 5: C1-S2-C5-O6 -62°; S2-C5-O6-C7 -89°; C5-O6-C7-C8 -173°; C10-C11-N12-N13 -12°; N12-N13-C14-C15 -116° | 17.10

CS(=O)(=O)[C@@]1(S(=O)(=O)Nc2ccccn2)CCSC1:

- 1: C1-S2-C5-S6 66°; S2-C5-S6-O7 -165°; C5-S6-N9-C10 -73°; S6-N9-C10-C11 -54° | 0.00
- 2: C1-S2-C5-S6 -44°; S2-C5-S6-O7 80°; C5-S6-N9-C10 83°; S6-N9-C10-C11 20° | 0.23
- 3: C1-S2-C5-S6 -71°; S2-C5-S6-O7 48°; C5-S6-N9-C10 85°; S6-N9-C10-C11 37° | 3.74
- 4: C1-S2-C5-S6 37°; S2-C5-S6-O7 -78°; C5-S6-N9-C10 -87°; S6-N9-C10-C11 -9° | 5.79
- 5: C1-S2-C5-S6 176°; S2-C5-S6-O7 -179°; C5-S6-N9-C10 96°; S6-N9-C10-C11 1° | 8.61

CS(=O)(=O)[C@@]1(S(=O)(=O)Nc2ccncc2)CC[C@@H](N)C1:

- 1: C1-S2-C5-S6 71°; S2-C5-S6-O7 179°; C5-S6-N9-C10 77°; S6-N9-C10-C11 53°; C17-C18-N19-H34 -71°; hydrogen bond N9-H···O4 2.09 Å | 0.00
- 2: C1-S2-C5-S6 71°; S2-C5-S6-O7 179°; C5-S6-N9-C10 77°; S6-N9-C10-C11 53°; C17-C18-N19-H34 63°; hydrogen bond N9-H···O4 2.09 Å | 0.44
- 3: C1-S2-C5-S6 72°; S2-C5-S6-O7 179°; C5-S6-N9-C10 73°; S6-N9-C10-C11 -131°; C17-C18-N19-H34 -179°; hydrogen bond N9-H···O4 2.09 Å; hydrogen bond N19-H···O3 2.30 Å | 9.80
- 4: C1-S2-C5-S6 71°; S2-C5-S6-O7 -179°; C5-S6-N9-C10 167°; S6-N9-C10-C11 138°; C17-C18-N19-H34 -58°; hydrogen bond N9-H···O3 1.95 Å | 13.92
- 5: C1-S2-C5-S6 -74°; S2-C5-S6-O7 179°; C5-S6-N9-C10 -160°; S6-N9-C10-C11 -143°; C17-C18-N19-H34 159°; hydrogen bond N9-H···O3 1.93 Å | 16.97